Electron affinities of radicals, computed (gas phase, 298.15 K, ±0.02 eV)

radical,anion,electron affinity (eV)
[NH]CC1COC(c2ccccc2)C1,[NH-]CC1COC(c2ccccc2)C1,1.060
[NH]CC1COC(S)C1,[NH-]CC1COC(S)C1,1.102
NCC1COC([S])C1,NCC1COC([S-])C1,2.243